# Conformers (calculated, gas phase, atoms numbered as in the SMILES, hydrogens last, ±0.4 kJ/mol)

## CP(C)c1noc2c1C[C@H](O[C@H]1C[C@@H](N)C[C@@H]1NO)C2

conformer: shape, ΔE (kJ/mol)
1: C1-P2-C4-N5 -119°; C9-C10-O11-C12 170°; C10-O11-C12-C13 169°; C13-C14-N15-H34 -72°; C16-C17-N18-O19 -175°, 0.00
2: C1-P2-C4-N5 -10°; C9-C10-O11-C12 -48°; C10-O11-C12-C13 135°; C13-C14-N15-H34 -64°; C16-C17-N18-O19 -50°, 0.52
3: C1-P2-C4-N5 -121°; C9-C10-O11-C12 66°; C10-O11-C12-C13 75°; C13-C14-N15-H34 -64°; C16-C17-N18-O19 -68°, 3.34
4: C1-P2-C4-N5 117°; C9-C10-O11-C12 69°; C10-O11-C12-C13 74°; C13-C14-N15-H34 -176°; C16-C17-N18-O19 -67°, 4.28
5: C1-P2-C4-N5 16°; C9-C10-O11-C12 153°; C10-O11-C12-C13 76°; C13-C14-N15-H34 177°; C16-C17-N18-O19 -68°, 8.36

## CP(C)c1noc2c1C[C@H](O[C@@H]1C[C@H](N)C[C@H]1NO)C2

1: C1-P2-C4-N5 -116°; C9-C10-O11-C12 167°; C10-O11-C12-C13 -90°; C13-C14-N15-H34 175°; C16-C17-N18-O19 69°, 0.00
2: C1-P2-C4-N5 18°; C9-C10-O11-C12 -52°; C10-O11-C12-C13 -90°; C13-C14-N15-H34 177°; C16-C17-N18-O19 69°, 2.74
3: C1-P2-C4-N5 17°; C9-C10-O11-C12 68°; C10-O11-C12-C13 -166°; C13-C14-N15-H34 -61°; C16-C17-N18-O19 172°, 2.86
4: C1-P2-C4-N5 13°; C9-C10-O11-C12 83°; C10-O11-C12-C13 -75°; C13-C14-N15-H34 -65°; C16-C17-N18-O19 67°, 4.07
5: C1-P2-C4-N5 11°; C9-C10-O11-C12 68°; C10-O11-C12-C13 -172°; C13-C14-N15-H34 180°; C16-C17-N18-O19 -58°, 5.77

## CP(C)c1nsc(C=O)n1

1: C1-P2-C4-N5 -25°; S6-C7-C8-O9 -1°, 0.00
2: C1-P2-C4-N5 -131°; S6-C7-C8-O9 178°, 15.93

## CP(C)c1nsc(C[C@](O)(Cl)B(O)O)n1

1: C1-P2-C4-N5 -131°; S6-C7-C8-C9 147°; C7-C8-C9-O10 -63°; C8-C9-O10-H24 -62°; C8-C9-B12-O13 47°; hydrogen bond O14-H···O10 2.21 Å, 0.00
2: C1-P2-C4-N5 126°; S6-C7-C8-C9 148°; C7-C8-C9-O10 -63°; C8-C9-O10-H24 -61°; C8-C9-B12-O13 -139°; hydrogen bond O13-H···O10 2.22 Å, 6.11
3: C1-P2-C4-N5 -128°; S6-C7-C8-C9 131°; C7-C8-C9-O10 59°; C8-C9-O10-H24 -40°; C8-C9-B12-O13 -158°; hydrogen bond O10-H···N15 1.93 Å, 13.34
4: C1-P2-C4-N5 24°; S6-C7-C8-C9 -132°; C7-C8-C9-O10 -177°; C8-C9-O10-H24 178°; C8-C9-B12-O13 -70°, 14.77
5: C1-P2-C4-N5 -135°; S6-C7-C8-C9 -143°; C7-C8-C9-O10 -175°; C8-C9-O10-H24 178°; C8-C9-B12-O13 -64°, 20.11

## CP(C)c1nsc(N(CCO)c2nncnc2S(N)(=O)=O)n1

1: C1-P2-C4-N5 -151°; S6-C7-N8-C9 8°; C7-N8-C9-C10 -104°; N8-C9-C10-O11 61°; C9-C10-O11-H33 -70°; hydrogen bond O11-H···O20 2.04 Å, 0.00
2: C1-P2-C4-N5 26°; S6-C7-N8-C9 14°; C7-N8-C9-C10 79°; N8-C9-C10-O11 81°; C9-C10-O11-H33 -44°; hydrogen bond O11-H···N13 2.01 Å, 2.09
3: C1-P2-C4-N5 -127°; S6-C7-N8-C9 -171°; C7-N8-C9-C10 -70°; N8-C9-C10-O11 -55°; C9-C10-O11-H33 69°; hydrogen bond O11-H···O21 2.16 Å; hydrogen bond N19-H···O11 1.88 Å, 5.10
4: C1-P2-C4-N5 -124°; S6-C7-N8-C9 165°; C7-N8-C9-C10 -72°; N8-C9-C10-O11 -67°; C9-C10-O11-H33 66°; hydrogen bond O11-H···N13 2.19 Å, 10.41
5: C1-P2-C4-N5 150°; S6-C7-N8-C9 -17°; C7-N8-C9-C10 -87°; N8-C9-C10-O11 60°; C9-C10-O11-H33 -80°, 16.82

## CP(C)c1nsc(S(=O)(=O)N(c2nc(F)no2)C(F)F)n1

1: C1-P2-C4-N5 -24°; S6-C7-S8-O9 -119°; C7-S8-N11-C12 -69°; S8-N11-C12-N13 26°; S8-N11-C18-F19 -122°, 0.00
2: C1-P2-C4-N5 132°; S6-C7-S8-O9 14°; C7-S8-N11-C12 -70°; S8-N11-C12-N13 26°; S8-N11-C18-F19 -124°, 1.38
3: C1-P2-C4-N5 123°; S6-C7-S8-O9 -11°; C7-S8-N11-C12 -69°; S8-N11-C12-N13 -62°; S8-N11-C18-F19 -81°, 8.23
4: C1-P2-C4-N5 -28°; S6-C7-S8-O9 111°; C7-S8-N11-C12 -65°; S8-N11-C12-N13 147°; S8-N11-C18-F19 -49°, 9.08
5: C1-P2-C4-N5 -141°; S6-C7-S8-O9 81°; C7-S8-N11-C12 -64°; S8-N11-C12-N13 155°; S8-N11-C18-F19 143°, 12.47